# Enthalpies of homolysis, computed (isolated molecules, 298.15 K, from a machine-learned potential, ±1.9 kJ/mol)

## OB(O)C1C=CC1

bond: radicals formed; enthalpy of homolysis (kJ/mol)
- B-O: hydroxyl radical, [OH] + O[B]C1C=CC1; 628.3
- C-B: O[B]O + [CH]1C=CC1; 392.3
- O-H: [O]B(O)C1C=CC1 + hydrogen atom, [H]; 474.3
- C-H: OB(O)[C]1C=CC1 + hydrogen atom, [H]; 355.9
- C-H: OB(O)C1[C]=CC1 + hydrogen atom, [H]; 463.8
- C-H: OB(O)C1C=[C]C1 + hydrogen atom, [H]; 463.9
- C-H: OB(O)C1[CH]C=C1 + hydrogen atom, [H]; 378.0

## OC1=CCC1

- C-O: hydroxyl radical, [OH] + [C]1=CCC1; 475.0
- O-H: [O]C1=CCC1 + hydrogen atom, [H]; 328.9
- C-H: OC1=[C]CC1 + hydrogen atom, [H]; 476.6
- C-H: OC1=C[CH]C1 + hydrogen atom, [H]; 390.9
- C-H: OC1=CC[CH]1 + hydrogen atom, [H]; 385.0

## OCC1=CCC1

- C-O: hydroxyl radical, [OH] + [CH2]C1=CCC1; 327.3
- C-C: [CH2]O + [C]1=CCC1; 417.4
- O-H: [O]CC1=CCC1 + hydrogen atom, [H]; 442.6
- C-H: O[CH]C1=CCC1 + hydrogen atom, [H]; 334.7
- C-H: OCC1=[C]CC1 + hydrogen atom, [H]; 469.3
- C-H: OCC1=C[CH]C1 + hydrogen atom, [H]; 381.3
- C-H: OCC1=CC[CH]1 + hydrogen atom, [H]; 384.7

## OCCC1C=C(Br)C1

- C-O: hydroxyl radical, [OH] + [CH2]CC1C=C(Br)C1; 393.6
- C-C: [CH2]O + [CH2]C1C=C(Br)C1; 360.5
- C-C: [CH2]CO + BrC1=C[CH]C1; 342.4
- C-Br: OCCC1C=[C]C1 + bromine atom, [Br]; 350.6
- O-H: [O]CCC1C=C(Br)C1 + hydrogen atom, [H]; 439.8
- C-H: O[CH]CC1C=C(Br)C1 + hydrogen atom, [H]; 397.2
- C-H: OC[CH]C1C=C(Br)C1 + hydrogen atom, [H]; 416.4
- C-H: OCC[C]1C=C(Br)C1 + hydrogen atom, [H]; 377.7
- C-H: OCCC1[C]=C(Br)C1 + hydrogen atom, [H]; 475.5
- C-H: OCCC1[CH]C(Br)=C1 + hydrogen atom, [H]; 386.5

## OCCC1C=C(OC(F)(F)F)C1

- C-O: hydroxyl radical, [OH] + [CH2]CC1C=C(OC(F)(F)F)C1; 393.4
- C-C: [CH2]O + [CH2]C1C=C(OC(F)(F)F)C1; 360.7
- C-C: [CH2]CO + FC(F)(F)OC1=C[CH]C1; 351.4
- C-O: OCCC1C=[C]C1 + [O]C(F)(F)F; 474.7
- C-O: [O]C1=CC(CCO)C1 + F[C](F)F; 311.0
- C-F: OCCC1C=C(O[C](F)F)C1 + fluorine atom, [F]; 534.5
- O-H: [O]CCC1C=C(OC(F)(F)F)C1 + hydrogen atom, [H]; 440.2
- C-H: O[CH]CC1C=C(OC(F)(F)F)C1 + hydrogen atom, [H]; 397.0
- C-H: OC[CH]C1C=C(OC(F)(F)F)C1 + hydrogen atom, [H]; 417.0
- C-H: OCC[C]1C=C(OC(F)(F)F)C1 + hydrogen atom, [H]; 387.7
- C-H: OCCC1[C]=C(OC(F)(F)F)C1 + hydrogen atom, [H]; 480.8
- C-H: OCCC1[CH]C(OC(F)(F)F)=C1 + hydrogen atom, [H]; 386.6

## OCCC1C=C(Oc2ccccc2)C1

- C-O: hydroxyl radical, [OH] + [CH2]CC1C=C(Oc2ccccc2)C1; 392.2
- C-C: [CH2]O + [CH2]C1C=C(Oc2ccccc2)C1; 358.7
- C-C: [CH2]CO + [CH]1C=C(Oc2ccccc2)C1; 347.7
- C-O: OCCC1C=[C]C1 + phenoxy radical, [O]c1ccccc1; 348.6
- C-O: [O]C1=CC(CCO)C1 + phenyl radical, [c]1ccccc1; 304.8
- O-H: [O]CCC1C=C(Oc2ccccc2)C1 + hydrogen atom, [H]; 437.1
- C-H: O[CH]CC1C=C(Oc2ccccc2)C1 + hydrogen atom, [H]; 396.4
- C-H: OC[CH]C1C=C(Oc2ccccc2)C1 + hydrogen atom, [H]; 413.8
- C-H: OCC[C]1C=C(Oc2ccccc2)C1 + hydrogen atom, [H]; 380.2
- C-H: OCCC1[C]=C(Oc2ccccc2)C1 + hydrogen atom, [H]; 472.9
- C-H: OCCC1C=C(Oc2[c]cccc2)C1 + hydrogen atom, [H]; 471.2
- C-H: OCCC1C=C(Oc2c[c]ccc2)C1 + hydrogen atom, [H]; 471.2
- C-H: OCCC1C=C(Oc2cc[c]cc2)C1 + hydrogen atom, [H]; 474.3
- C-H: OCCC1[CH]C(Oc2ccccc2)=C1 + hydrogen atom, [H]; 385.6